A relaxed molecule, calculated positions (Å). Atoms in no particular order

atom x y z
H1 3.171 -0.833 -0.664
H2 -1.425 -0.881 -2.534
H3 3.026 0.750 -0.994
H4 -0.207 1.619 0.243
H5 0.739 -0.761 -3.559
C6 -0.431 1.505 2.372
H7 -2.934 -0.617 -0.760
H8 2.992 0.303 -3.352
H9 0.266 2.310 2.559
H10 0.872 -0.211 -0.559
C11 0.421 -0.412 -1.522
C12 -1.997 -0.129 3.180
C13 -1.590 0.073 0.797
H14 3.116 -1.390 -2.984
H15 -2.973 -1.309 1.679
H16 -0.877 1.193 4.450
C17 -1.077 0.883 3.434
N18 3.369 -0.128 -1.361
C19 -1.023 -0.556 -1.580
C20 1.205 -0.554 -2.599
C21 -2.256 -0.522 1.873
C22 -0.687 1.107 1.065
C23 -1.894 -0.378 -0.569
C24 2.704 -0.449 -2.612
H25 -2.512 -0.612 3.998

Bonds of each atom but hydrogen, with their lengths:
C6: H9 1.081, C17 1.390, C22 1.390
C11: H10 1.082, C19 1.452, C20 1.340
C12: C17 1.391, C21 1.389, H25 1.081
C13: C21 1.398, C22 1.399, C23 1.470
C17: C6 1.390, C12 1.391, H16 1.081
N18: H1 1.011, H3 1.012, C24 1.453
C19: H2 1.085, C11 1.452, C23 1.346
C20: H5 1.087, C11 1.340, C24 1.503
C21: C12 1.389, C13 1.398, H15 1.082
C22: H4 1.081, C6 1.390, C13 1.399
C23: H7 1.084, C13 1.470, C19 1.346
C24: H8 1.094, H14 1.093, N18 1.453, C20 1.503

Double bonds: C11=C20, C19=C23
Aromatic bonds: C6:C17, C6:C22, C12:C17, C12:C21, C13:C21, C13:C22

C20=C11 E: C24 and C19 on opposite sides
C19=C23 Z: C11 and C13 on the same side

SMILES: NC/C=C/C=C\c1ccccc1

Atoms in the order of the SMILES: N18, C24, C20, C11, C19, C23, C13, C22, C6, C17, C12, C21